# Calculated electron affinities of radicals (isolated molecules, 298.15 K, from a machine-learned potential, ±1.9 kJ/mol)

radical	anion	electron affinity (kJ/mol)
[C]#CC(C)(OC)OC	[C-]#CC(C)(OC)OC	325.2